Distorted molecules, calculated positions (Å) and forces (kcal/mol/Å, ±0.2). Atoms in the order of the SMILES, hydrogens last

COCCC(=O)O/N=C/C1CCC1:

Energy above the relaxed shape: 53.2 kcal/mol

atom x y z Fx Fy Fz
C1 4.099 4.391 1.694 -123.9 -29.9 77.9
O2 3.679 3.256 0.991 1.9 -16.8 -12.4
C3 2.402 2.771 1.377 -37.2 48.6 -63.3
C4 2.016 1.536 0.502 120.6 39.4 44.7
C5 0.752 0.988 0.902 13.9 -37.6 -92.1
O6 0.001 1.307 1.709 -57.2 35.5 90.2
O7 0.501 0.043 -0.034 -26.4 -37.9 -10.0
N8 -0.762 -0.688 0.217 61.2 128.3 164.3
C9 -0.976 -1.391 -0.694 -124.3 -116.5 -101.7
C10 -2.272 -2.199 -0.711 -2.4 -31.2 58.8
C11 -3.320 -2.161 -1.842 -20.2 78.6 44.3
C12 -3.542 -3.611 -1.762 -3.1 -27.4 102.5
C13 -2.158 -3.737 -1.002 -17.6 25.4 -10.9
H14 4.175 4.154 2.802 -0.7 7.2 -24.7
H15 4.945 4.778 1.394 104.3 28.6 -45.6
H16 3.347 5.202 1.591 3.0 -7.8 3.3
H17 2.348 2.522 2.374 4.7 -14.0 56.3
H18 1.603 3.630 1.244 30.9 -34.2 1.4
H19 2.882 0.802 0.728 -34.7 16.7 -10.2
H20 2.195 1.844 -0.514 -16.3 -7.1 -11.9
H21 -0.459 -1.344 -1.548 53.3 -4.9 -74.7
H22 -2.784 -2.143 0.320 17.7 8.7 -35.0
H23 -4.115 -1.369 -1.613 16.7 -32.9 -16.9
H24 -2.794 -1.887 -2.690 15.9 13.0 -47.9
H25 -4.324 -3.897 -1.003 10.3 9.3 -22.8
H26 -3.618 -4.208 -2.589 -10.1 -26.6 -51.0
H27 -1.421 -3.878 -1.747 24.4 -8.4 -16.3
H28 -1.993 -4.402 -0.170 -4.4 -5.9 3.8

O=[N+]([O-])c1ccc(/C(C[SiH3])=N/O)cc1:

Energy above the relaxed shape: 51.8 kcal/mol

atom x y z Fx Fy Fz
O1 -2.385 2.349 -3.548 -44.3 41.8 11.1
N2 -1.514 1.562 -3.711 31.4 -42.1 9.5
O3 -1.020 1.276 -4.773 13.1 -4.1 -35.2
C4 -0.986 0.837 -2.551 27.3 -7.1 11.9
C5 0.095 -0.082 -2.750 -49.1 29.6 140.0
C6 0.636 -0.690 -1.504 -87.5 79.2 -97.1
C7 0.074 -0.408 -0.308 -9.9 6.9 53.0
C8 0.560 -0.994 0.995 112.0 -45.5 -117.4
C9 -0.068 -0.944 2.248 75.7 -36.8 82.3
Si10 0.572 0.512 3.240 20.7 0.1 12.5
N11 1.779 -1.622 0.776 -114.4 71.6 -25.5
O12 2.177 -2.125 1.919 123.6 -75.7 24.0
C13 -0.956 0.522 -0.232 -29.1 29.9 40.5
C14 -1.513 1.214 -1.292 96.5 -98.3 -34.9
H15 0.423 -0.228 -3.696 27.7 -17.0 -58.4
H16 1.322 -1.364 -1.684 82.4 -75.1 -5.1
H17 -1.060 -0.860 2.164 -90.6 3.2 -2.6
H18 0.243 -1.868 2.916 -18.8 37.5 -33.6
H19 0.147 1.751 2.601 0.0 7.1 -4.1
H20 -0.020 0.447 4.578 -2.9 0.3 4.7
H21 2.082 0.471 3.408 -18.2 0.4 -5.9
H22 3.104 -2.579 1.604 -76.2 34.4 38.2
H23 -1.310 0.780 0.789 2.5 -5.0 -20.0
H24 -2.270 1.848 -1.286 -71.7 64.8 12.1

C[Si](C)(C)CC(=O)Cc1cccs1:

Energy above the relaxed shape: 160.9 kcal/mol

atom x y z Fx Fy Fz
C1 2.844 -0.302 1.402 49.2 -26.8 -111.6
Si2 1.150 -0.923 0.604 87.1 -9.0 52.4
C3 1.082 -2.794 0.927 -11.8 0.6 -114.4
C4 0.052 -0.073 1.791 -62.8 104.8 -273.1
C5 1.217 -0.531 -1.219 -176.6 56.8 115.2
C6 1.020 1.125 -1.180 -254.6 -295.7 -177.2
O7 1.923 1.673 -0.988 275.8 228.5 90.2
C8 -0.134 1.418 -2.219 -68.6 -25.8 109.0
C9 -1.516 1.131 -1.385 105.2 -61.9 -105.9
C10 -2.027 1.847 -0.457 -14.7 150.8 66.0
C11 -3.276 1.513 0.038 62.3 -159.4 -103.3
C12 -3.490 0.189 -0.419 -46.3 -5.5 -1.7
S13 -2.352 -0.357 -1.607 -13.1 18.1 18.2
H14 3.761 -0.995 0.985 -45.2 38.0 10.6
H15 3.231 0.732 1.355 -13.1 -5.3 -17.2
H16 2.977 -0.493 2.373 -8.6 -25.8 95.2
H17 0.037 -3.017 0.492 31.7 -4.4 9.7
H18 1.044 -3.121 1.890 4.0 -16.1 64.5
H19 1.869 -3.427 0.304 -38.3 32.6 29.5
H20 -0.097 -0.451 2.586 -12.9 -105.8 254.3
H21 0.002 1.019 1.733 12.1 -6.2 9.6
H22 -1.027 -0.320 1.417 25.8 11.1 -1.9
H23 0.344 -1.068 -1.580 8.3 1.6 -20.1
H24 2.106 -0.697 -1.519 138.0 -30.8 -59.2
H25 -0.083 2.439 -2.246 -5.3 61.5 -33.8
H26 -0.288 0.789 -3.084 27.2 5.3 -6.7
H27 -1.624 2.861 -0.223 -0.2 -20.9 -4.3
H28 -3.846 1.821 0.740 -79.3 65.8 104.4
H29 -4.374 -0.492 -0.264 24.7 23.8 1.7

NC/C=N\C[C@@H]1CO1:

Energy above the relaxed shape: 5.9 kcal/mol

atom x y z Fx Fy Fz
N1 -1.460 1.261 -1.497 -0.7 0.4 0.1
C2 -1.579 -0.118 -1.028 -0.4 0.8 0.7
C3 -1.442 -0.219 0.472 -0.2 -0.1 -1.2
N4 -0.530 -0.743 1.189 -0.1 0.1 1.4
C5 0.594 -1.397 0.543 -1.2 6.5 -5.7
C6 1.725 -0.431 0.291 -10.5 36.4 -14.7
C7 1.833 0.849 0.980 -10.8 4.0 -32.1
O8 1.360 0.905 -0.454 24.1 -49.9 54.9
H9 -2.159 1.847 -1.057 -0.2 -0.3 -0.3
H10 -0.551 1.614 -1.223 0.0 -0.6 0.1
H11 -0.834 -0.713 -1.546 0.5 -0.2 -0.2
H12 -2.562 -0.496 -1.313 0.1 -0.2 -0.1
H13 -2.237 0.287 1.024 0.1 -0.1 0.1
H14 0.964 -2.169 1.219 1.4 0.2 0.2
H15 0.337 -1.886 -0.400 0.1 -0.5 0.3
H16 2.637 -0.893 -0.072 -2.0 4.7 -4.4
H17 1.063 1.124 1.688 0.8 -0.6 0.0
H18 2.808 1.299 1.115 -1.0 -0.9 0.5

[N-]=[N+]=N[C@@H]1CCC[C@@H]1CN:

Energy above the relaxed shape: 273.6 kcal/mol

atom x y z Fx Fy Fz
N1 3.007 -1.850 -0.533 -24.6 4.8 9.3
N2 2.106 -1.375 -0.016 -8.4 23.7 28.0
N3 1.299 -0.808 0.815 211.6 -421.3 43.1
C4 0.806 0.223 0.625 -71.8 381.2 -254.8
C5 0.180 0.813 1.662 -123.3 184.0 117.9
C6 -1.374 0.266 1.995 296.5 -233.1 -138.5
C7 -1.572 -0.075 0.539 -49.3 -100.2 -56.8
C8 -0.378 0.268 -0.595 -88.3 248.4 426.5
C9 -0.259 -0.496 -1.513 -3.8 -338.2 -390.0
N10 0.775 0.006 -2.387 85.2 -77.3 -79.8
H11 1.756 1.149 0.123 -50.7 -45.0 26.7
H12 0.035 2.231 1.499 9.2 -97.5 1.4
H13 0.718 0.828 2.541 32.1 -2.0 44.9
H14 -0.982 -0.619 2.596 -46.1 26.8 -5.9
H15 -1.871 0.940 2.255 -172.4 222.6 114.1
H16 -2.604 0.243 0.200 27.1 -8.4 -1.3
H17 -1.566 -1.286 0.498 -8.9 58.7 -4.9
H18 -0.581 1.299 -0.803 10.9 16.0 -8.7
H19 -1.345 -0.614 -2.329 53.2 0.5 60.5
H20 0.025 -1.690 -1.294 -20.3 68.8 -3.3
H21 1.095 -0.576 -3.360 -31.2 21.7 89.4
H22 0.458 0.759 -2.886 -26.6 65.8 -17.9

N[C@@H](COC(F)(F)F)CC(=O)O:

Energy above the relaxed shape: 105.8 kcal/mol

atom x y z Fx Fy Fz
N1 -0.942 0.284 -1.099 -118.4 -6.0 -118.6
C2 0.073 -0.086 -0.294 115.3 -110.8 -44.0
C3 0.328 0.824 0.833 -66.6 -65.7 0.2
O4 0.692 1.876 0.135 53.6 187.2 30.9
C5 0.864 3.102 1.031 245.8 -92.2 -208.0
F6 0.019 3.502 1.668 -278.9 73.0 167.7
F7 1.891 2.918 1.873 23.7 -22.1 -10.1
F8 1.200 4.118 0.187 11.1 -23.8 -11.0
C9 -0.214 -1.541 0.130 -51.0 87.0 87.8
C10 -0.227 -2.551 -0.828 -94.0 -129.6 -87.1
O11 -0.185 -2.566 -2.039 29.8 27.8 18.9
O12 -0.803 -3.804 -0.286 37.1 153.4 127.5
H13 -1.093 -0.279 -2.035 15.6 1.9 69.4
H14 -0.922 1.126 -1.622 18.4 39.7 17.8
H15 1.031 -0.176 -0.954 -16.0 8.4 32.8
H16 1.023 0.394 1.513 14.7 0.0 19.4
H17 -0.687 0.992 1.181 -2.9 -2.3 30.4
H18 -1.306 -1.346 0.619 50.7 -32.3 -25.8
H19 0.416 -1.907 0.910 11.3 2.6 20.3
H20 -0.820 -4.399 -0.919 0.6 -96.1 -118.7